## Heats of reaction (computed, gas phase, 298.15 K, ±0.03 eV)

reaction: type | reaction enthalpy (eV)
- CC(=O)Oc1cc(C=O)[nH]n1 + O → CC(=O)Oc1cc(C(O)O)[nH]n1: hydration of the carbonyl group | -0.172
- CC(=O)Oc1cc(C=O)[nH]n1 + C → CC + O=COc1cc(C=O)[nH]n1: exchange of groups with methane | 0.455
- CC(=O)Oc1cc(C=O)[nH]n1 + ClCl → O=Cc1cc(OC(=O)CCl)n[nH]1 + Cl: chlorination of a saturated carbon | -0.969
- CC(=O)Oc1cc(C=O)[nH]n1 + ClCl → CC(=O)Oc1n[nH]c(C=O)c1Cl + Cl: chlorination of the aromatic ring | -1.064
- CC(=O)Oc1cc(C=O)[nH]n1 + [H][H] → CC(=O)Oc1cc(CO)[nH]n1: hydrogenation of the C=O bond | -0.632
- CC(=O)Oc1cc(C=O)[nH]n1 + CO → COC(O)c1cc(OC(C)=O)n[nH]1: addition of methanol to the carbonyl group | -0.389
- CC(=O)Oc1cc(C=O)[nH]n1 + OO → CC(=O)Oc1cc(C(=O)O)[nH]n1 + O: oxidation of the C(=O)-H group with hydrogen peroxide | -3.761
- CC(=O)Oc1cc(C=O)[nH]n1 + C#N → CC(=O)Oc1cc(C(O)C#N)[nH]n1: addition of hydrogen cyanide to the carbonyl group | -0.311
- CC(=O)Oc1cc(CO)[nH]n1 → CC(=O)Oc1cc(C=O)[nH]n1 + [H][H]: loss of hydrogen from the alcohol | 0.632
- CC(=O)Oc1cc(CO)[nH]n1 + ClCl → O=C(CCl)Oc1cc(CO)[nH]n1 + Cl: chlorination of a saturated carbon | -0.988
- CC(=O)Oc1cc(CO)[nH]n1 + O → CC(=O)O + OCc1cc(O)n[nH]1: hydrolysis of the C(=O)-O bond | -0.170
- CC(=O)Oc1cc(CO)[nH]n1 + C → CC + O=COc1cc(CO)[nH]n1: exchange of groups with methane | 0.442
- CC(=O)Oc1cc(CO)[nH]n1 + O[N+](=O)[O-] → CC(=O)Oc1n[nH]c(CO)c1[N+](=O)[O-] + O: nitration of the aromatic ring with nitric acid | -1.277
- CC(=O)Oc1cc(CO)[nH]n1 + ClCl → CC(=O)Oc1n[nH]c(CO)c1Cl + Cl: chlorination of the aromatic ring | -1.120
- CC(=O)Oc1cc(CO)[nH]n1 + ClCl → CC(=O)Oc1cc(C(O)Cl)[nH]n1 + Cl: chlorination of a saturated carbon | -1.366
- CC(=O)Oc1cc(CO)[nH]n1 + C → CC(=O)Oc1cc(C)[nH]n1 + CO: exchange of groups with methane | 0.194
- CC(=O)Oc1cc(CO)n[nH]1 → CC(=O)Oc1cc(C=O)n[nH]1 + [H][H]: loss of hydrogen from the alcohol | 0.656
- CC(=O)Oc1cc(CO)n[nH]1 + O[N+](=O)[O-] → CC(=O)Oc1[nH]nc(CO)c1[N+](=O)[O-] + O: nitration of the aromatic ring with nitric acid | -1.188
- CC(=O)Oc1cc(CO)n[nH]1 + ClCl → O=C(CCl)Oc1cc(CO)n[nH]1 + Cl: chlorination of a saturated carbon | -0.941
- CC(=O)Oc1cc(CO)n[nH]1 + ClCl → CC(=O)Oc1[nH]nc(CO)c1Cl + Cl: chlorination of the aromatic ring | -1.098
- CC(=O)Oc1cc(CO)n[nH]1 + C → CC + O=COc1cc(CO)n[nH]1: exchange of groups with methane | 0.473
- CC(=O)Oc1cc(CO)n[nH]1 + ClCl → CC(=O)Oc1cc(C(O)Cl)n[nH]1 + Cl: chlorination of a saturated carbon | -1.443
- CC(=O)Oc1cc(CO)n[nH]1 + O → CC(=O)O + OCc1cc(O)[nH]n1: hydrolysis of the C(=O)-O bond | -0.044
- CC(=O)Oc1cc(N)[nH]n1 + O → CC(=O)O + Nc1cc(O)n[nH]1: hydrolysis of the C(=O)-O bond | -0.178
- CC(=O)Oc1cc(N)[nH]n1 + O[N+](=O)[O-] → CC(=O)Oc1n[nH]c(N)c1[N+](=O)[O-] + O: nitration of the aromatic ring with nitric acid | -1.410
- CC(=O)Oc1cc(N)[nH]n1 + ClCl → CC(=O)Oc1n[nH]c(N)c1Cl + Cl: chlorination of the aromatic ring | -1.144
- CC(=O)Oc1cc(N)[nH]n1 + C → CC + Nc1cc(OC=O)n[nH]1: exchange of groups with methane | 0.438
- CC(=O)Oc1cc(N)[nH]n1 + ClCl → Nc1cc(OC(=O)CCl)n[nH]1 + Cl: chlorination of a saturated carbon | -0.995
- CC(=O)Oc1cc(O)[nH]n1 + ClCl → O=C(CCl)Oc1cc(O)[nH]n1 + Cl: chlorination of a saturated carbon | -0.988
- CC(=O)Oc1cc(O)[nH]n1 + C → CC + O=COc1cc(O)[nH]n1: exchange of groups with methane | 0.442
- CC(=O)Oc1cc(O)[nH]n1 + O[N+](=O)[O-] → CC(=O)Oc1n[nH]c(O)c1[N+](=O)[O-] + O: nitration of the aromatic ring with nitric acid | -1.446
- CC(=O)Oc1cc(O)[nH]n1 + O → CC(=O)O + Oc1cc(O)[nH]n1: hydrolysis of the C(=O)-O bond | -0.180
- CC(=O)Oc1cc(O)[nH]n1 + ClCl → CC(=O)Oc1n[nH]c(O)c1Cl + Cl: chlorination of the aromatic ring | -1.116
- CC(=O)Oc1cc(O)n[nH]1 + ClCl → O=C(CCl)Oc1cc(O)n[nH]1 + Cl: chlorination of a saturated carbon | -0.948
- CC(=O)Oc1cc(O)n[nH]1 + ClCl → CC(=O)Oc1[nH]nc(O)c1Cl + Cl: chlorination of the aromatic ring | -1.042
- CC(=O)Oc1cc(O)n[nH]1 + O[N+](=O)[O-] → CC(=O)Oc1[nH]nc(O)c1[N+](=O)[O-] + O: nitration of the aromatic ring with nitric acid | -1.207
- CC(=O)Oc1cc(O)n[nH]1 + C → CC + O=COc1cc(O)n[nH]1: exchange of groups with methane | 0.468
- CC(=O)Oc1cc(O)n[nH]1 + O → CC(=O)O + Oc1cc(O)[nH]n1: hydrolysis of the C(=O)-O bond | -0.052